Calculated vibrations of OCCCSSCCCO, C6H14O2S2 (isolated molecules, harmonic)

Frequencies (harmonic, cm-1): 44, 89, 96, 136, 143, 155, 178, 202, 210, 256, 281, 314, 347, 372, 492, 496, 522, 616, 657, 722, 756, 785, 832, 902, 925, 1003, 1038, 1045, 1058, 1091, 1094, 1109, 1155, 1167, 1203, 1232, 1278, 1290, 1315, 1328, 1342, 1380, 1390, 1402, 1428, 1448, 1458, 1481, 1495, 1500, 1518, 1530, 3018, 3026, 3030, 3038, 3044, 3051, 3077, 3094, 3102, 3114, 3118, 3127, 3706, 3835
Zero-point energy: 128.2 kcal/mol
Entropy at 298.15 K (vibrations below 60 cm^-1 counted as 60): 463.2 J/(mol K)
Rotational constants (GHz): 1.004, 0.813, 0.509